**Conformers of CN(C)COC(=O)/C=C\Cc1ccccc1, computed (gas phase, atoms numbered as in the SMILES, hydrogens last, ±0.4 kJ/mol)**

conformer: shape | energy above the lowest (kJ/mol)
1: C1-N2-C4-O5 -61°; N2-C4-O5-C6 -99°; C4-O5-C6-O7 -4°; O5-C6-C8-C9 176°; C8-C9-C10-C11 103° | 0.00
2: C1-N2-C4-O5 -65°; N2-C4-O5-C6 -178°; C4-O5-C6-O7 -1°; O5-C6-C8-C9 171°; C8-C9-C10-C11 105° | 2.00
3: C1-N2-C4-O5 -65°; N2-C4-O5-C6 178°; C4-O5-C6-O7 0°; O5-C6-C8-C9 168°; C8-C9-C10-C11 107° | 2.01
4: C1-N2-C4-O5 -69°; N2-C4-O5-C6 99°; C4-O5-C6-O7 2°; O5-C6-C8-C9 170°; C8-C9-C10-C11 -126° | 2.65
5: C1-N2-C4-O5 -65°; N2-C4-O5-C6 -178°; C4-O5-C6-O7 -1°; O5-C6-C8-C9 176°; C8-C9-C10-C11 -162° | 6.15